Heats of reaction, computed (gas phase, 298.15 K, ±0.02 eV)

reaction	heat of reaction (eV)
C=CCCC(F)=C=O + water (O) -> CC(O)CCC(F)=C=O	-0.584
C=CCCC(F)=C=O + 1,3-butadiene (C=CC=C) -> O=C=C(F)CCC1CC=CCC1	-1.725
C=CCCC(F)=C=O + water (O) -> O=C=C(F)CCCCO	-0.360
C=CCCC(F)=C=O + chlorine (ClCl) -> C=CC(Cl)CC(F)=C=O + hydrogen chloride (Cl)	-1.295
C=CCCC(F)=C=O + hydrogen bromide (Br) -> O=C=C(F)CCCCBr	-0.747
C=CCCC(F)=C=O + hydrogen chloride (Cl) -> CC(Cl)CCC(F)=C=O	-0.785
C=CCCC(F)=C=O + hydrogen ([H][H]) -> CCCCC(F)=C=O	-1.314
C=CCCC(F)=C=O + chlorine (ClCl) -> C=CCC(Cl)C(F)=C=O + hydrogen chloride (Cl)	-1.242
C=CCCCC(N)=O + chlorine (ClCl) -> C=CC(Cl)CCC(N)=O + hydrogen chloride (Cl)	-1.361
C=CCCCC(N)=O + methane (C) -> C=CCCC + acetamide (CC(N)=O)	0.158
C=CCCCC(N)=O + water (O) -> C=CCCCC(=O)O + ammonia (N)	0.031
C=CCCCC(N)=O + hydrogen bromide (Br) -> NC(=O)CCCCCBr	-0.729
C=CCCCC(N)=O + water (O) -> NC(=O)CCCCCO	-0.361
C=CCCCC(N)=O + bromine (BrBr) -> NC(=O)CCCC(Br)CBr	-1.289
C=CCCCC(N)=O + water (O) -> CC(O)CCCC(N)=O	-0.568
C=CCCCC(N)=O + hydrogen chloride (Cl) -> CC(Cl)CCCC(N)=O	-0.783